## Bond strengths, computed (isolated molecules, 298.15 K, some bonds left out, machine-learned potential, ±1.8 kJ/mol)

### OOCCc1ccccc1

| bond | radicals formed | bond dissociation enthalpy (kJ/mol) |
| --- | --- | --- |
| O-O | hydroxyl radical ([OH]) + [O]CCc1ccccc1 | 184.3 |
| C-O | [O]O + [CH2]Cc1ccccc1 | 296.1 |
| O-H | [O]OCCc1ccccc1 + hydrogen atom ([H]) | 356.5 |
| C-H | OOC[CH]c1ccccc1 + hydrogen atom ([H]) | 371.5 |
| C-C | [CH2]COO + phenyl radical ([c]1ccccc1) | 433.2 |
| C-H | OOCCc1[c]cccc1 + hydrogen atom ([H]) | 471.0 |
| C-H | OOCCc1c[c]ccc1 + hydrogen atom ([H]) | 471.0 |
| C-H | OOCCc1cc[c]cc1 + hydrogen atom ([H]) | 472.6 |

### OOCCl

| bond | radicals formed | bond dissociation enthalpy (kJ/mol) |
| --- | --- | --- |
| O-O | hydroxyl radical ([OH]) + [O]CCl | 183.7 |
| C-O | [O]O + [CH2]Cl | 293.6 |
| O-H | [O]OCCl + hydrogen atom ([H]) | 379.3 |

### OOCF

| bond | radicals formed | bond dissociation enthalpy (kJ/mol) |
| --- | --- | --- |
| O-O | hydroxyl radical ([OH]) + [O]CF | 177.6 |
| C-O | [O]O + [CH2]F | 327.6 |
| O-H | [O]OCF + hydrogen atom ([H]) | 381.4 |

### OOCOC(F)(F)F

| bond | radicals formed | bond dissociation enthalpy (kJ/mol) |
| --- | --- | --- |
| O-O | hydroxyl radical ([OH]) + [O]COC(F)(F)F | 184.4 |
| C-O | [O]O + [CH2]OC(F)(F)F | 311.6 |
| O-H | [O]OCOC(F)(F)F + hydrogen atom ([H]) | 380.6 |
| C-O | [O]COO + F[C](F)F | 426.0 |
| C-F | OOCO[C](F)F + fluorine atom ([F]) | 535.8 |

### OOCOc1ccccc1

| bond | radicals formed | bond dissociation enthalpy (kJ/mol) |
| --- | --- | --- |
| O-O | hydroxyl radical ([OH]) + [O]COc1ccccc1 | 184.5 |
| C-O | [O]O + [CH2]Oc1ccccc1 | 306.6 |
| O-H | [O]OCOc1ccccc1 + hydrogen atom ([H]) | 374.5 |
| C-O | [O]COO + phenyl radical ([c]1ccccc1) | 419.4 |
| C-H | OOCOc1c[c]ccc1 + hydrogen atom ([H]) | 471.7 |
| C-H | OOCOc1[c]cccc1 + hydrogen atom ([H]) | 472.6 |
| C-H | OOCOc1cc[c]cc1 + hydrogen atom ([H]) | 475.6 |

### C=CCOOC

| bond | radicals formed | bond dissociation enthalpy (kJ/mol) |
| --- | --- | --- |
| O-O | C=CC[O] + methoxy radical (C[O]) | 161.9 |
| C-O | allyl radical ([CH2]C=C) + CO[O] | 223.9 |
| C-O | C=CCO[O] + methyl radical ([CH3]) | 280.7 |
| C-H | C=[C]COOC + hydrogen atom ([H]) | 457.1 |
| C-H | [CH]=CCOOC + hydrogen atom ([H]) | 466.5 |